Calculated bonds broken and formed (isolated molecules, 298.15 K, bond dissociation enthalpies in kcal/mol, ±0.6 kcal/mol)

Clc1cnccc1Br + water (O) → Oc1ccncc1Cl + hydrogen bromide (Br)
Broken: C-Br in Clc1cnccc1Br 81.2, O-H in water (O) 118.6
Formed: C-O in Oc1ccncc1Cl 115.7, Br-H in hydrogen bromide (Br) 87.2
ΔH = 199.8 - 202.9 = -3.1 kcal/mol

FC(F)(F)c1ccncc1-c1ccccc1 + methane (C) → toluene (Cc1ccccc1) + FC(F)(F)c1ccncc1
Broken: C-C in FC(F)(F)c1ccncc1-c1ccccc1 116.9, C-H in methane (C) 104.7
Formed: C-C in toluene (Cc1ccccc1) 103.0, C-H in FC(F)(F)c1ccncc1 114.7
ΔH = 221.6 - 217.7 = 3.9 kcal/mol